Conformers of C=C(C)CC(=O)C(=O)COC(C)=O, computed (isolated molecules, atoms numbered as in the SMILES, hydrogens last, ±0.4 kJ/mol)

conformer: shape, energy above the lowest (kJ/mol)
1: C1-C2-C4-C5 -97°; C2-C4-C5-O6 -87°; C4-C5-C7-O8 8°; C5-C7-C9-O10 -180°; C7-C9-O10-C11 74°, 0.00
2: C1-C2-C4-C5 -113°; C2-C4-C5-O6 3°; C4-C5-C7-O8 -5°; C5-C7-C9-O10 -178°; C7-C9-O10-C11 72°, 1.28
3: C1-C2-C4-C5 113°; C2-C4-C5-O6 -4°; C4-C5-C7-O8 -11°; C5-C7-C9-O10 -177°; C7-C9-O10-C11 72°, 1.36
4: C1-C2-C4-C5 -115°; C2-C4-C5-O6 9°; C4-C5-C7-O8 -38°; C5-C7-C9-O10 -26°; C7-C9-O10-C11 -49°, 3.74